**Geometry (calculated, isolated molecules, Å, at the energy minimum)**

40
C11H19ClFN5O3
O -2.6251 2.2897 0.6109
C 1.5830 1.4079 1.7218
O 1.1522 -0.2354 -2.2523
N -2.4355 -3.3020 0.4478
H -0.3632 -0.5123 2.5878
O -0.0903 2.9565 1.1304
H 0.9349 -3.0868 -3.9335
C -0.4047 0.4384 -0.5633
H 3.3914 1.4329 0.6306
C -1.2874 -1.7722 1.3929
H -2.8401 0.2352 0.4286
H -2.4793 -4.4468 2.1222
H 2.6692 1.4696 -1.5757
N -1.8782 -2.1322 0.2264
C -0.7799 0.6291 0.9229
H 2.5404 2.9611 0.5973
H 1.4897 -0.4828 -0.2387
N -2.1633 -3.5942 1.6930
F -0.9241 1.5080 -1.3040
C 0.9204 -1.6302 -2.3609
N -1.4568 -2.6819 2.3501
H -2.5899 0.8833 2.0578
H -0.0888 -1.8889 -2.0255
C 2.4036 1.8841 0.5208
H 1.9646 1.9066 2.6098
C -2.2872 0.9682 1.0178
C 1.1093 -2.0194 -3.8065
H 1.7088 0.3383 1.8837
Cl -0.4921 1.6992 3.4306
H -0.9551 -0.4369 -0.8992
H 2.1210 -1.7882 -4.1335
H 0.4097 -1.4754 -4.4376
H -2.5357 2.3183 -0.3462
C 1.0651 0.2583 -0.9277
C 1.8484 1.5598 -0.8665
C 0.0907 1.7076 1.6425
N -0.5218 -0.6475 1.5977
H 1.2115 2.3688 -1.2163
H 1.6288 -2.1650 -1.7164
H -1.0445 3.0773 0.9803
SMILES: CCO[C@H]1CCC[C@](O)(Cl)[C@](CO)(Nc2nn[nH]n2)[C@H]1F

47
C14H25ClF3NO3
H 0.8553 2.5535 0.6821
O -0.2063 1.5483 -1.7904
C 0.9385 0.7299 -1.5815
C 0.4544 -0.6320 -1.0338
Cl 2.8454 -1.7171 -3.1584
C -0.4413 -1.2026 -3.2855
H 1.2440 -1.0316 -0.3985
H -1.3117 -3.0722 4.6562
H 2.8752 0.7338 -0.7228
H -0.3229 -3.4678 3.2463
H -0.7652 -2.0824 -3.8390
H 2.5545 2.4489 1.0188
O -2.2796 0.3925 1.4113
H -0.9580 3.0596 -2.8913
C 1.4849 0.7162 1.6769
H -0.8174 1.4625 0.4127
H -1.1428 -0.6411 4.0895
H -1.6724 -0.3982 -0.9214
C -3.0844 1.4088 1.1096
H 1.7478 -2.8817 -1.4008
C -0.8487 -0.5809 -0.2337
O 0.1237 -0.9983 2.5018
H 1.4028 0.5311 -2.5525
F -3.2583 1.5680 -0.2093
F -2.6301 2.5856 1.5708
H -0.9984 -1.5614 0.2171
H 1.0639 -3.2828 -3.0152
H 0.1825 -0.5917 -3.9458
C 0.0031 2.5793 -2.7306
H 0.7152 3.3254 -2.3711
H 0.3677 2.1732 -3.6792
C -0.9337 0.4745 0.8478
C -0.5220 -2.7084 4.0002
H 0.3822 -2.5614 4.5876
C 2.0210 1.4166 -0.7472
H -0.3333 0.9851 2.8015
N 0.2701 -1.6320 -2.0939
H -1.8575 -1.5577 2.7631
C 0.0422 0.3249 2.0094
C -0.9442 -1.4171 3.3429
H 2.3580 2.2900 -1.3098
H -1.3157 -0.6238 -3.0031
H 1.9941 -0.1811 1.3247
H 1.9564 0.9620 2.6279
C 1.7003 1.8617 0.6799
C 1.3289 -2.4942 -2.3212
F -4.2682 1.1861 1.6576
SMILES: CCO[C@H]1CCC[C@H](OC)[C@H](N(C)CCl)C[C@H]1OC(F)(F)F

47
C14H25ClF3NO3
H -2.3752 2.5019 -0.6396
H 3.6257 -1.4883 0.1112
H -3.2592 -0.5865 3.9524
C -2.5005 -0.0738 3.3634
H -1.5336 -0.5239 3.5823
H -3.8060 0.2354 1.6726
F -3.8036 -2.0980 -0.9775
H 2.4062 1.2919 0.4358
F -3.4945 -2.3707 -3.0952
H 0.8659 1.9393 -2.0792
H -1.4921 -1.5990 -0.0815
H 3.6294 2.2670 -2.0242
O -1.8331 0.5361 1.1717
H -3.0759 0.3759 -0.4518
C 1.6994 -1.2040 2.0403
H 1.9642 -2.1511 2.4960
H 2.4622 -2.1417 -1.0404
H -2.4707 0.9709 3.6663
Cl 3.0984 -0.0814 2.6640
C 0.0962 -0.6929 -1.2004
H 0.1761 -0.0270 -2.0578
H -1.5127 1.6989 -1.9270
H 1.6917 3.0178 -0.9862
H 0.8210 -0.7572 2.4908
C 2.6768 -2.0185 0.0163
C 1.0497 2.1368 -1.0203
H 0.4410 -1.6704 -1.5325
C -0.2728 2.4854 -0.3217
H 2.7716 -3.0016 0.4774
C 1.8526 0.9600 -0.4489
C -1.3596 -0.7976 -0.8101
H 4.5821 0.7900 -2.2462
H -0.4286 3.5553 -0.4625
O -2.0849 -1.1393 -2.0242
C 0.9463 -0.1907 -0.0281
H -0.1937 2.3430 0.7574
H -2.8343 -1.2353 1.5810
H 0.2783 0.2344 0.7186
C -1.5570 1.8091 -0.8401
C -2.0074 0.4766 -0.2364
C 3.8968 1.3059 -1.5792
C -2.8200 -0.1864 1.8937
H 4.3925 1.4846 -0.6204
O 2.7721 0.4701 -1.4128
N 1.5848 -1.3089 0.6648
F -2.1929 -3.3325 -1.6707
C -2.8725 -2.2095 -1.9410
SMILES: CCO[C@H]1CCC[C@H](OC)[C@H](N(C)CCl)C[C@@H]1OC(F)(F)F

33
C9H19NO2S2
H 2.2792 2.2275 -0.5377
H 0.1388 3.5648 0.9174
H -2.4501 1.0911 -0.7518
O 1.2418 1.2296 0.9427
H 0.6632 -2.6924 0.1611
H -3.1609 0.5393 -2.2707
H 3.1743 0.5551 1.1731
C -3.1322 0.3673 -1.1961
C -0.3509 -0.9181 -0.5513
N 0.6900 3.3653 0.0957
O -1.4031 -1.3399 -1.4155
C 0.8219 -0.6608 -1.4916
H 0.9009 -1.5254 -2.1512
H -1.0052 -2.5232 0.6672
H -0.6461 0.4175 -3.0002
H 2.4305 2.9010 1.1059
H -3.3696 -1.7637 -1.3837
H -2.7265 -1.2523 0.1734
H 0.0893 2.9846 -0.6234
C -2.6970 -1.0553 -0.9029
C -0.0749 -1.9723 0.5219
H -0.6226 0.0250 -0.0722
H 0.2292 -2.1384 2.6376
C 1.7760 -0.8614 1.9500
H -0.3420 -0.5677 2.1184
C 1.7419 2.4603 0.3819
H -4.1285 0.5453 -0.7913
S 0.5471 0.8115 -2.5343
H 2.4777 -1.6910 1.8527
S 2.4654 -0.5174 -0.7516
C 2.1699 0.1888 0.9246
C 0.3457 -1.3771 1.8645
H 1.9270 -0.4179 2.9375
SMILES: CCO[C@H]1CCC[C@H](OCN)S[C@@H]1S

33
C9H19NO2S2
H -1.1441 2.7328 -2.6112
H 0.3484 -3.5815 3.2029
C -1.8015 -0.9264 -0.6268
O 0.1982 2.3009 -1.0927
S 2.0161 -0.0598 -0.1532
H -2.4556 -1.3763 -1.3748
H 1.3397 -2.1058 3.2960
C -1.0986 0.2579 -1.2926
H 0.9684 1.6383 1.1423
C -0.4648 1.2788 -0.3606
H -1.8286 0.7933 -1.9018
C -0.8479 -2.0101 -0.1293
H 2.2860 0.9722 -0.9649
H -1.4531 3.5316 -1.0627
H -1.2494 1.7361 0.2580
H 0.6185 4.8832 -1.3477
H 0.0382 -2.0384 -0.7627
N 2.3504 -3.8165 2.7531
H -2.4500 -0.5806 0.1820
C 1.1685 -3.0267 2.7378
C 0.5873 0.7613 0.6187
H 2.2258 -4.6581 2.2083
C -0.3612 -1.8976 1.3098
C 0.1641 4.3893 -2.2037
H -1.3193 -2.9909 -0.2086
H 3.1229 -3.3015 2.3548
H -1.1304 -2.2723 1.9982
C -0.6640 3.2107 -1.7526
S -0.1223 -0.2069 1.9626
H -0.3263 -0.1110 -1.9710
H 0.9561 4.0606 -2.8735
O 0.7887 -2.6945 1.3979
H -0.4604 5.1081 -2.7321
SMILES: CCO[C@H]1CCC[C@@H](OCN)S[C@H]1S

33
C9H19NO2S2
C -1.5875 1.0012 -1.3137
C -2.1247 3.3092 -1.4234
H 0.0230 -2.8724 0.1228
H -3.1602 -0.3457 -0.9339
N -2.6843 4.3968 -0.7000
C 0.9806 -0.9904 0.1855
C 0.7475 0.5197 0.2008
H 2.4097 -3.1402 0.6399
H -2.1541 -0.0238 0.4530
S 2.3394 1.3013 0.6261
O 1.7339 -1.3177 1.3452
C -1.3572 -1.5436 -0.8573
H -1.0881 3.5342 -1.6781
S 0.2310 1.1019 -1.4312
H 3.8376 -1.6003 2.8607
H -2.1498 4.5806 0.1371
H -2.0720 -2.3666 -0.8219
H -3.6343 4.1932 -0.4238
H -0.0027 0.8032 0.9384
H 2.0814 2.4527 -0.0059
H 1.5729 -1.2069 -0.7102
C -0.2916 -1.8293 0.2003
H -0.7374 -1.7144 1.1918
H 2.7762 -2.9922 3.0983
H -0.9222 -1.5526 -1.8587
C 3.4739 -2.5211 2.4090
H 3.5011 -1.7669 0.3893
C 2.7979 -2.2218 1.0943
C -2.1217 -0.2422 -0.6161
H -1.8808 0.9958 -2.3713
H 4.3184 -3.1910 2.2535
H -2.6934 3.1496 -2.3437
O -2.1626 2.0995 -0.6568
SMILES: CCO[C@H]1CCC[C@@H](OCN)S[C@@H]1S